Calculated positions (Å) and forces (kJ/mol/Å, ±0.9), distorted molecules. Atoms in the order of the SMILES, hydrogens last

CC(C)(C)CC(=O)[C@H](O)C1CCC1

Energy above the relaxed shape: 41.3 kJ/mol

atom x y z Fx Fy Fz
C1 2.315 1.395 0.517 2.3 -1.1 -2.0
C2 1.061 1.705 1.332 -3.3 -1.0 0.9
C3 1.376 1.556 2.818 -0.2 2.0 -1.1
C4 0.607 3.135 1.055 0.9 0.6 -0.7
C5 -0.062 0.697 0.994 0.7 0.4 1.4
C6 -0.362 0.617 -0.480 -4.1 3.4 -6.8
O7 -0.945 1.502 -1.076 0.7 -1.5 2.4
C8 0.073 -0.619 -1.246 10.6 -14.2 12.7
O9 -0.043 -0.386 -2.625 389.1 -697.8 83.4
C10 -0.780 -1.808 -0.812 -1.0 -0.6 2.0
C11 -2.293 -1.780 -1.123 1.1 0.4 0.2
C12 -2.201 -3.287 -1.449 1.1 -1.8 0.0
C13 -0.678 -3.107 -1.640 -0.5 -0.4 -0.7
H14 2.143 1.529 -0.553 -0.1 -0.1 1.6
H15 3.125 2.066 0.807 -0.3 -0.1 0.0
H16 2.652 0.371 0.685 -0.3 0.9 0.0
H17 1.739 0.553 3.044 0.2 -1.1 0.6
H18 0.487 1.742 3.424 0.8 0.1 -0.1
H19 2.144 2.271 3.116 -0.2 -0.7 0.4
H20 0.353 3.281 0.007 0.0 -0.3 -0.3
H21 -0.271 3.385 1.650 -1.3 -0.4 0.6
H22 1.405 3.831 1.318 0.8 0.7 0.2
H23 0.233 -0.287 1.360 0.0 -0.3 1.2
H24 -0.976 0.998 1.511 2.1 -1.2 -1.7
H25 1.121 -0.827 -1.002 -1.4 -1.1 -0.7
H26 -0.456 0.356 -2.692 -397.5 713.4 -90.6
H27 -0.611 -2.022 0.245 0.2 0.9 -1.0
H28 -2.971 -1.461 -0.334 0.4 -0.1 -0.5
H29 -2.480 -1.196 -2.023 -1.2 0.6 -0.3
H30 -2.776 -3.656 -2.295 0.1 0.4 0.3
H31 -2.423 -3.897 -0.574 0.1 1.1 -0.6
H32 -0.017 -3.889 -1.273 0.0 -0.2 -0.5
H33 -0.436 -2.871 -2.674 0.0 -0.6 -0.1

O=CCOC(=O)/C=C\C1CCC1

Energy above the relaxed shape: 465.4 kJ/mol

atom x y z Fx Fy Fz
O1 5.066 0.933 -0.925 782.0 -66.2 184.6
C2 3.970 1.182 -1.066 -462.3 -133.4 -219.5
C3 3.335 0.332 -2.128 -417.2 -311.9 368.6
O4 1.918 0.666 -2.198 16.4 190.6 -271.6
C5 1.136 0.372 -1.242 638.8 -662.4 573.1
O6 1.628 -0.388 -0.300 -81.5 209.6 -154.9
C7 -0.163 0.548 -1.259 -1042.3 483.2 -328.5
C8 -1.332 0.252 -0.486 197.1 501.2 -476.8
C9 -1.283 -0.316 0.740 232.9 -400.6 376.7
C10 -2.335 -1.447 0.948 11.2 -151.3 105.3
C11 -2.307 -0.966 2.455 -671.8 -291.0 -71.6
C12 -1.842 0.324 2.052 114.3 127.9 -162.2
H13 3.449 1.906 -0.504 -119.2 112.5 61.1
H14 3.544 0.567 -3.059 199.4 122.5 -408.0
H15 3.377 -0.859 -2.016 40.8 274.2 33.6
H16 -0.495 1.355 -2.183 88.9 -237.1 216.7
H17 -2.316 0.854 -0.758 200.3 -151.9 11.3
H18 -0.211 -0.792 0.926 -210.0 99.1 -29.2
H19 -3.382 -1.289 0.516 165.0 -14.6 20.3
H20 -1.916 -2.516 0.803 -98.5 169.1 -15.8
H21 -3.432 -1.134 2.844 224.6 97.0 -23.7
H22 -1.791 -1.647 3.016 205.2 -92.8 147.4
H23 -2.565 0.996 1.690 -164.4 60.8 -12.4
H24 -1.278 0.900 2.715 150.3 65.6 75.5

Cc1ccc(/C=C/c2cccc([S@](C)=O)c2)cc1

Energy above the relaxed shape: 54.3 kJ/mol

atom x y z Fx Fy Fz
C1 5.205 -3.013 2.020 267.3 42.3 114.7
C2 4.039 -2.312 1.549 -211.0 211.7 -161.1
C3 3.635 -1.043 2.074 0.4 -148.3 -18.0
C4 2.499 -0.381 1.595 223.9 -6.0 170.1
C5 1.766 -0.872 0.581 -168.3 -96.0 -260.9
C6 0.582 -0.197 -0.008 46.4 74.8 154.4
C7 0.013 0.923 0.508 6.8 -80.1 -113.8
C8 -1.181 1.553 -0.091 -9.8 146.0 247.7
C9 -1.725 2.646 0.661 -4.5 -13.5 -28.6
C10 -2.890 3.293 0.220 80.2 21.2 65.0
C11 -3.505 2.876 -0.938 -34.1 18.5 -73.1
C12 -2.977 1.822 -1.670 -35.8 -11.8 9.9
S13 -3.712 1.217 -3.209 1.1 106.2 31.8
C14 -5.061 0.397 -2.407 -75.6 -72.9 -11.7
O15 -2.814 0.186 -3.740 28.8 -49.8 -17.4
C16 -1.871 1.158 -1.222 132.1 -122.8 -97.1
C17 2.159 -2.077 -0.021 163.0 -43.9 71.7
C18 3.314 -2.774 0.423 -101.0 135.4 127.3
H19 6.184 -2.449 1.795 -136.7 -72.0 22.5
H20 5.180 -3.117 3.114 6.9 -5.8 -22.6
H21 5.300 -3.990 1.595 3.3 -53.7 -24.8
H22 4.187 -0.662 2.927 -8.0 19.0 -13.0
H23 2.292 0.543 2.057 -45.8 92.6 34.5
H24 0.150 -0.667 -0.861 -21.3 -26.0 -49.1
H25 0.453 1.392 1.390 -29.4 -4.3 -25.9
H26 -1.242 3.009 1.590 -20.7 -40.6 -74.5
H27 -3.252 4.173 0.757 -0.3 -39.9 -13.9
H28 -4.349 3.409 -1.333 -34.7 18.6 -0.4
H29 -4.676 -0.395 -1.761 5.1 9.6 -7.5
H30 -5.684 -0.047 -3.203 23.2 20.5 37.0
H31 -5.648 1.103 -1.819 6.8 4.2 -11.5
H32 -1.471 0.342 -1.846 -31.9 37.8 29.7
H33 1.636 -2.477 -0.861 -43.2 -7.5 -35.9
H34 3.581 -3.714 0.013 16.7 -63.9 -55.6